Tautomeric equilibria (computed, gas phase, 298.15 K, ±0.018 eV)

| tautomer A | tautomer B | ΔH (A to B) (eV) | ΔG (A to B) (eV) | B at equilibrium (%) |
| --- | --- | --- | --- | --- |
| CNC(=O)NCC1CC1 | CN=C(O)NCC1CC1 | 0.744 | 0.752 | <1 |
| CNC(=O)NCC1CC1 | CNC(O)=NCC1CC1 | 0.740 | 0.758 | <1 |
| C=CCCC=NO | C=CCCCN=O | 0.660 | 0.662 | <1 |
| COCCC(=O)N=[N+]=[N-] | COCC=C(O)N=[N+]=[N-] | 0.733 | 0.735 | <1 |
| N#CCC(=O)CC(=O)O | N#CC=C(O)CC(=O)O | 0.126 | 0.151 | <1 |
| N#CCC(=O)CC(=O)O | N#CCC(=O)C=C(O)O | 0.178 | 0.226 | <1 |
| N#CCC(=O)CC(=O)O | N#CCC(O)=CC(=O)O | -0.032 | 0.012 | 39 |
| N#CCC(=O)CC(=O)O | N#CC=C(O)C=C(O)O | 0.763 | 0.802 | <1 |